**Calculated bond dissociation enthalpies of CC(=O)C=C(C)CCl (isolated molecules, 298.15 K, from a machine-learned potential, ±1.9 kJ/mol)**

bond: radicals formed, bond dissociation enthalpy (kJ/mol)
- C-Cl: [CH2]C(C)=CC(C)=O + [Cl], 280.4
- C-H: CC(=O)C=C(C)[CH]Cl + [H], 343.5
- C-C: [CH3] + CC(=C[C]=O)CCl, 345.8
- C-H: [CH2]C(=CC(C)=O)CCl + [H], 361.8
- C-C: C[C]=CC(C)=O + [CH2]Cl, 395.1
- C-C: C[C]=O + [CH]=C(C)CCl, 399.4
- C-H: [CH2]C(=O)C=C(C)CCl + [H], 401.5
- C-C: CC(=O)C=[C]CCl + [CH3], 411.2
- C-H: CC(=O)[C]=C(C)CCl + [H], 454.1